Bond lengths and angles, calculated (gas phase, atoms numbered as in the SMILES, hydrogens last)

**O=C(c1cnnnc1)N(B(O)OCCO)c1ccccc1**

{"bond": "O1=C2", "length_angstrom": 1.225}
{"bond": "C2-C3", "length_angstrom": 1.498}
{"bond": "C3:C4", "length_angstrom": 1.384}
{"bond": "C4:N5", "length_angstrom": 1.336}
{"bond": "N5:N6", "length_angstrom": 1.322}
{"bond": "N6:N7", "length_angstrom": 1.324}
{"bond": "N7:C8", "length_angstrom": 1.333}
{"bond": "C2-N9", "length_angstrom": 1.371}
{"bond": "N9-B10", "length_angstrom": 1.482}
{"bond": "B10-O11", "length_angstrom": 1.345}
{"bond": "B10-O12", "length_angstrom": 1.352}
{"bond": "O12-C13", "length_angstrom": 1.430}
{"bond": "C13-C14", "length_angstrom": 1.508}
{"bond": "C14-O15", "length_angstrom": 1.413}
{"bond": "N9-C16", "length_angstrom": 1.436}
{"bond": "C16:C17", "length_angstrom": 1.389}
{"bond": "C17:C18", "length_angstrom": 1.391}
{"bond": "C18:C19", "length_angstrom": 1.389}
{"bond": "C19:C20", "length_angstrom": 1.392}
{"bond": "C20:C21", "length_angstrom": 1.389}
{"bond": "C8:C3", "length_angstrom": 1.385}
{"bond": "C21:C16", "length_angstrom": 1.391}

{"angle": "O1-C2-C3", "value_degrees": 117.4}
{"angle": "O1-C2-N9", "value_degrees": 123.0}
{"angle": "C3-C2-N9", "value_degrees": 119.6}
{"angle": "C2-C3-C4", "value_degrees": 126.2}
{"angle": "C2-C3-C8", "value_degrees": 118.8}
{"angle": "C4-C3-C8", "value_degrees": 114.7}
{"angle": "C3-C4-N5", "value_degrees": 121.9}
{"angle": "C4-N5-N6", "value_degrees": 120.0}
{"angle": "N5-N6-N7", "value_degrees": 121.5}
{"angle": "N6-N7-C8", "value_degrees": 119.6}
{"angle": "N7-C8-C3", "value_degrees": 122.3}
{"angle": "C2-N9-B10", "value_degrees": 120.7}
{"angle": "C2-N9-C16", "value_degrees": 120.4}
{"angle": "B10-N9-C16", "value_degrees": 118.7}

**C#CC[SiH2]OCCC#N**

{"bond": "C1#C2", "length_angstrom": 1.206}
{"bond": "C2-C3", "length_angstrom": 1.456}
{"bond": "C3-Si4", "length_angstrom": 1.875}
{"bond": "Si4-O5", "length_angstrom": 1.638}
{"bond": "O5-C6", "length_angstrom": 1.414}
{"bond": "C6-C7", "length_angstrom": 1.522}
{"bond": "C7-C8", "length_angstrom": 1.461}
{"bond": "C8#N9", "length_angstrom": 1.156}

{"angle": "C1-C2-C3", "value_degrees": 176.6}
{"angle": "C2-C3-Si4", "value_degrees": 110.9}
{"angle": "C3-Si4-O5", "value_degrees": 111.8}
{"angle": "Si4-O5-C6", "value_degrees": 124.2}
{"angle": "O5-C6-C7", "value_degrees": 107.2}
{"angle": "C6-C7-C8", "value_degrees": 111.0}
{"angle": "C7-C8-N9", "value_degrees": 178.3}

**CO[C@H](O)c1cnc2cnccc2n1**

{"bond": "C1-O2", "length_angstrom": 1.419}
{"bond": "O2-C3", "length_angstrom": 1.402}
{"bond": "C3-O4", "length_angstrom": 1.385}
{"bond": "C3-C5", "length_angstrom": 1.514}
{"bond": "C5:C6", "length_angstrom": 1.426}
{"bond": "C6:N7", "length_angstrom": 1.306}
{"bond": "N7:C8", "length_angstrom": 1.364}
{"bond": "C8:C9", "length_angstrom": 1.416}
{"bond": "C9:N10", "length_angstrom": 1.313}
{"bond": "N10:C11", "length_angstrom": 1.360}
{"bond": "C11:C12", "length_angstrom": 1.371}
{"bond": "C12:C13", "length_angstrom": 1.408}
{"bond": "C13:N14", "length_angstrom": 1.366}
{"bond": "N14:C5", "length_angstrom": 1.304}
{"bond": "C13:C8", "length_angstrom": 1.406}

{"angle": "C1-O2-C3", "value_degrees": 112.2}
{"angle": "O2-C3-O4", "value_degrees": 113.4}
{"angle": "O2-C3-C5", "value_degrees": 104.7}
{"angle": "O4-C3-C5", "value_degrees": 111.8}
{"angle": "C3-C5-C6", "value_degrees": 120.1}
{"angle": "C3-C5-N14", "value_degrees": 117.2}
{"angle": "C6-C5-N14", "value_degrees": 122.7}
{"angle": "C5-C6-N7", "value_degrees": 122.5}
{"angle": "C6-N7-C8", "value_degrees": 115.7}
{"angle": "N7-C8-C9", "value_degrees": 119.6}
{"angle": "N7-C8-C13", "value_degrees": 122.2}
{"angle": "C9-C8-C13", "value_degrees": 118.3}
{"angle": "C8-C9-N10", "value_degrees": 123.4}
{"angle": "C9-N10-C11", "value_degrees": 117.6}

**CC(=O)N[C@H]1CCC=C[C@@H]1[N+](=O)[O-]**

{"bond": "C1-C2", "length_angstrom": 1.508}
{"bond": "C2=O3", "length_angstrom": 1.220}
{"bond": "C2-N4", "length_angstrom": 1.361}
{"bond": "N4-C5", "length_angstrom": 1.453}
{"bond": "C5-C6", "length_angstrom": 1.526}
{"bond": "C6-C7", "length_angstrom": 1.524}
{"bond": "C7-C8", "length_angstrom": 1.500}
{"bond": "C8=C9", "length_angstrom": 1.333}
{"bond": "C9-C10", "length_angstrom": 1.501}
{"bond": "C10-N11", "length_angstrom": 1.516}
{"bond": "N11=O12", "length_angstrom": 1.222}
{"bond": "N11-O13", "length_angstrom": 1.219}
{"bond": "C10-C5", "length_angstrom": 1.520}

{"angle": "C1-C2-O3", "value_degrees": 122.0}
{"angle": "C1-C2-N4", "value_degrees": 115.6}
{"angle": "O3-C2-N4", "value_degrees": 122.5}
{"angle": "C2-N4-C5", "value_degrees": 123.3}
{"angle": "N4-C5-C6", "value_degrees": 113.4}
{"angle": "N4-C5-C10", "value_degrees": 111.9}
{"angle": "C6-C5-C10", "value_degrees": 108.9}
{"angle": "C5-C6-C7", "value_degrees": 109.9}
{"angle": "C6-C7-C8", "value_degrees": 111.7}
{"angle": "C7-C8-C9", "value_degrees": 123.6}
{"angle": "C8-C9-C10", "value_degrees": 122.2}
{"angle": "C9-C10-N11", "value_degrees": 107.6}
{"angle": "C9-C10-C5", "value_degrees": 112.5}
{"angle": "N11-C10-C5", "value_degrees": 110.8}

**ClC1=CCC1**

{"bond": "Cl1-C2", "length_angstrom": 1.712}
{"bond": "C2=C3", "length_angstrom": 1.336}
{"bond": "C3-C4", "length_angstrom": 1.518}
{"bond": "C4-C5", "length_angstrom": 1.564}
{"bond": "C5-C2", "length_angstrom": 1.504}

{"angle": "Cl1-C2-C3", "value_degrees": 133.4}
{"angle": "Cl1-C2-C5", "value_degrees": 130.2}
{"angle": "C3-C2-C5", "value_degrees": 96.4}
{"angle": "C2-C3-C4", "value_degrees": 92.3}
{"angle": "C3-C4-C5", "value_degrees": 86.9}
{"angle": "C4-C5-C2", "value_degrees": 84.4}